Calculated dissociation curves (isolated molecules, molecules kept rigid in the shapes that they have in contact, zero with the same shapes far apart, ±0.4 kJ/mol)

O=C=CCF and hydrogen chloride (Cl), F···Cl

distance (Å),interaction energy (kJ/mol)
2.77,-6
2.97,-17
3.17,-19
3.37,-18
3.57,-15
3.87,-11
4.17,-8
4.67,-5
5.17,-3
6.17,-1
7.17,-1
9.17,0

CC[SiH3] and fluorobenzene (Fc1ccccc1), Si···C

distance (Å),interaction energy (kJ/mol)
3.40,-7
3.60,-14
3.80,-16
4.00,-15
4.20,-13
4.50,-10
4.80,-7
5.30,-4
5.80,-3
6.80,-1
7.80,-1
9.80,0

CC(=O)OC=S and methyl formate (COC=O), C···O

distance (Å),interaction energy (kJ/mol)
2.61,-14
2.81,-22
3.01,-24
3.21,-23
3.41,-21
3.71,-17
4.01,-13
4.51,-9
5.01,-6
6.01,-3
7.01,-1
9.01,-1

FC/C=C/P and acetonitrile (CC#N), P···H

distance (Å),interaction energy (kJ/mol)
2.59,-12
2.79,-18
2.99,-19
3.19,-18
3.39,-16
3.69,-13
3.99,-11
4.49,-7
4.99,-5
5.99,-3
6.99,-1
8.99,-1

C=C[C@@H](O)CF and methylamine (CN), H···N

distance (Å),interaction energy (kJ/mol)
1.44,-14
1.64,-37
1.84,-42
2.04,-40
2.24,-34
2.54,-25
2.84,-18
3.34,-10
3.84,-6
4.84,-2
5.84,-1
7.84,0

ClCCC1CC1 and acetone (CC(C)=O), Cl···C

distance (Å),interaction energy (kJ/mol)
3.09,-12
3.29,-21
3.49,-23
3.69,-21
3.89,-19
4.19,-15
4.49,-12
4.99,-8
5.49,-5
6.49,-3
7.49,-2
9.49,-1